Geometry and vibrations of N#CCC(=O)CC(=O)O, C5H5NO3 (computed, isolated molecules, Å, at the energy minimum)

14
C5H5NO3
O 1.1986 1.3001 -0.6108
O 0.1676 -2.2522 -0.9798
C -0.1201 -1.1787 -0.5158
H -0.7283 0.2956 -1.9140
H 1.3477 -1.3269 1.0198
C 1.2093 0.7203 0.4434
H 2.1882 2.0519 1.3070
C 0.5803 -0.6235 0.7042
H -0.1318 -0.5084 1.5237
N -2.4681 1.1636 0.5607
C -1.9322 0.5123 -0.2295
C -1.2153 -0.3389 -1.1731
H -1.9018 -1.0121 -1.6801
O 1.8061 1.1969 1.5443

Harmonic vibrations (cm^-1): 32, 54, 77, 149, 190, 319, 349, 403, 474, 501, 519, 585, 652, 666, 785, 895, 940, 967, 986, 1168, 1176, 1218, 1261, 1308, 1314, 1416, 1441, 1448, 1791, 1813, 2300, 3067, 3077, 3135, 3142, 3766
Zero-point energy: 2.689 eV
Entropy at 298.15 K (vibrations below 60 cm^-1 counted as 60): 397.2 J/(mol K)
Rotational constants (GHz): 1.968, 1.454, 1.023